Reaction thermochemistry, computed (gas phase, 298.15 K, machine-learned potential, ±3 kJ/mol)

reaction: heat of reaction (kJ/mol); Gibbs energy of reaction (kJ/mol)
FC(F)(F)OC1C=COC=C1 + hydrogen chloride (Cl) = FC(F)(F)OC1C=COCC1Cl: -37.9; 8.7
FC(F)(F)c1ccc(C2C=COC=C2)cc1 + hydrogen chloride (Cl) = FC(F)(F)c1ccc(C2C=COC(Cl)C2)cc1: -57.9; -10.4
FC(F)C1C=COC=C1 + bromine (BrBr) = FC(F)C1C=COC(Br)C1Br: -102.6; -52.5